Computed electron affinities of radicals (gas phase, 298.15 K, ±0.5 kcal/mol):

{"radical": "[NH]C(=O)c1ncsn1", "anion": "[NH-]C(=O)c1ncsn1", "electron_affinity_kcal_per_mol": 72.7}
{"radical": "[C]#Cc1cnc(Cc2ccccc2)nc1", "anion": "[C-]#Cc1cnc(Cc2ccccc2)nc1", "electron_affinity_kcal_per_mol": 83.0}